Enthalpies of homolysis (computed, isolated molecules, 298.15 K, some bonds left out, from a machine-learned potential, ±2 kJ/mol):

NC(=O)CCCC[N+](=O)[O-]:

{"bond": "N-H", "radicals_formed": "[NH]C(=O)CCCC[N+](=O)[O-] + hydrogen atom ([H])", "enthalpy_of_homolysis_kj_per_mol": 469.9}
{"bond": "C-H", "radicals_formed": "NC(=O)CC[CH]C[N+](=O)[O-] + hydrogen atom ([H])", "enthalpy_of_homolysis_kj_per_mol": 415.3}
{"bond": "C-N", "radicals_formed": "amino radical ([NH2]) + O=[C]CCCC[N+](=O)[O-]", "enthalpy_of_homolysis_kj_per_mol": 414.8}
{"bond": "C-H", "radicals_formed": "NC(=O)C[CH]CC[N+](=O)[O-] + hydrogen atom ([H])", "enthalpy_of_homolysis_kj_per_mol": 413.4}
{"bond": "C-H", "radicals_formed": "NC(=O)CCC[CH][N+](=O)[O-] + hydrogen atom ([H])", "enthalpy_of_homolysis_kj_per_mol": 402.4}
{"bond": "C-H", "radicals_formed": "NC(=O)[CH]CCC[N+](=O)[O-] + hydrogen atom ([H])", "enthalpy_of_homolysis_kj_per_mol": 394.1}
{"bond": "C-C", "radicals_formed": "[CH2]CCC(N)=O + [CH2][N+](=O)[O-]", "enthalpy_of_homolysis_kj_per_mol": 383.6}
{"bond": "C-C", "radicals_formed": "[CH2]CC(N)=O + [CH2]C[N+](=O)[O-]", "enthalpy_of_homolysis_kj_per_mol": 383.6}
{"bond": "C-C", "radicals_formed": "N[C]=O + [CH2]CCC[N+](=O)[O-]", "enthalpy_of_homolysis_kj_per_mol": 368.1}
{"bond": "C-C", "radicals_formed": "[CH2]C(N)=O + [CH2]CC[N+](=O)[O-]", "enthalpy_of_homolysis_kj_per_mol": 365.5}
{"bond": "C-N", "radicals_formed": "[CH2]CCCC(N)=O + O=[N+][O-]", "enthalpy_of_homolysis_kj_per_mol": 263.4}

CCC(CN)CCC(=O)O:

{"bond": "C-O", "radicals_formed": "CCC(CN)CC[C]=O + hydroxyl radical ([OH])", "enthalpy_of_homolysis_kj_per_mol": 456.7}
{"bond": "O-H", "radicals_formed": "CCC(CN)CCC([O])=O + hydrogen atom ([H])", "enthalpy_of_homolysis_kj_per_mol": 455.4}
{"bond": "C-H", "radicals_formed": "[CH2]CC(CN)CCC(=O)O + hydrogen atom ([H])", "enthalpy_of_homolysis_kj_per_mol": 421.7}
{"bond": "N-H", "radicals_formed": "CCC(C[NH])CCC(=O)O + hydrogen atom ([H])", "enthalpy_of_homolysis_kj_per_mol": 414.6}
{"bond": "C-H", "radicals_formed": "CCC([CH]CC(=O)O)CN + hydrogen atom ([H])", "enthalpy_of_homolysis_kj_per_mol": 413.9}
{"bond": "C-H", "radicals_formed": "CC[C](CN)CCC(=O)O + hydrogen atom ([H])", "enthalpy_of_homolysis_kj_per_mol": 411.1}
{"bond": "C-H", "radicals_formed": "C[CH]C(CN)CCC(=O)O + hydrogen atom ([H])", "enthalpy_of_homolysis_kj_per_mol": 410.5}
{"bond": "C-C", "radicals_formed": "[CH2]CC(CC)CN + O=[C]O", "enthalpy_of_homolysis_kj_per_mol": 390.1}
{"bond": "C-H", "radicals_formed": "CCC(CN)C[CH]C(=O)O + hydrogen atom ([H])", "enthalpy_of_homolysis_kj_per_mol": 389.3}
{"bond": "C-H", "radicals_formed": "CCC([CH]N)CCC(=O)O + hydrogen atom ([H])", "enthalpy_of_homolysis_kj_per_mol": 382.8}
{"bond": "C-C", "radicals_formed": "methyl radical ([CH3]) + [CH2]C(CN)CCC(=O)O", "enthalpy_of_homolysis_kj_per_mol": 369.6}
{"bond": "C-C", "radicals_formed": "CC[CH]CN + [CH2]CC(=O)O", "enthalpy_of_homolysis_kj_per_mol": 366.4}
{"bond": "C-C", "radicals_formed": "ethyl radical ([CH2]C) + NC[CH]CCC(=O)O", "enthalpy_of_homolysis_kj_per_mol": 363.0}
{"bond": "C-C", "radicals_formed": "[CH2]C(CC)CN + [CH2]C(=O)O", "enthalpy_of_homolysis_kj_per_mol": 357.2}
{"bond": "C-N", "radicals_formed": "[CH2]C(CC)CCC(=O)O + amino radical ([NH2])", "enthalpy_of_homolysis_kj_per_mol": 354.9}
{"bond": "C-C", "radicals_formed": "CC[CH]CCC(=O)O + [CH2]N", "enthalpy_of_homolysis_kj_per_mol": 335.2}

O=[N+]([O-])c1ccc([N+](=O)[O-])o1:

{"bond": "C-H", "radicals_formed": "O=[N+]([O-])c1[c]cc([N+](=O)[O-])o1 + hydrogen atom ([H])", "enthalpy_of_homolysis_kj_per_mol": 513.7}
{"bond": "C-N", "radicals_formed": "O=[N+][O-] + O=[N+]([O-])c1cc[c]o1", "enthalpy_of_homolysis_kj_per_mol": 302.3}

N#CN1CCN(S)CC1:

{"bond": "C-N", "radicals_formed": "[C]#N + SN1CC[N]CC1", "enthalpy_of_homolysis_kj_per_mol": 461.9}
{"bond": "C-H", "radicals_formed": "N#CN1[CH]CN(S)CC1 + hydrogen atom ([H])", "enthalpy_of_homolysis_kj_per_mol": 401.2}
{"bond": "C-H", "radicals_formed": "N#CN1C[CH]N(S)CC1 + hydrogen atom ([H])", "enthalpy_of_homolysis_kj_per_mol": 397.6}
{"bond": "S-H", "radicals_formed": "N#CN1CCN([S])CC1 + hydrogen atom ([H])", "enthalpy_of_homolysis_kj_per_mol": 298.7}
{"bond": "N-S", "radicals_formed": "N#CN1CC[N]CC1 + sulfanyl radical ([SH])", "enthalpy_of_homolysis_kj_per_mol": 262.5}

SCN=CCCl:

{"bond": "C-H", "radicals_formed": "SCN=[C]CCl + hydrogen atom ([H])", "enthalpy_of_homolysis_kj_per_mol": 417.3}
{"bond": "C-C", "radicals_formed": "[CH]=NCS + [CH2]Cl", "enthalpy_of_homolysis_kj_per_mol": 368.8}
{"bond": "S-H", "radicals_formed": "[S]CN=CCCl + hydrogen atom ([H])", "enthalpy_of_homolysis_kj_per_mol": 366.2}
{"bond": "C-H", "radicals_formed": "SCN=C[CH]Cl + hydrogen atom ([H])", "enthalpy_of_homolysis_kj_per_mol": 362.3}
{"bond": "C-H", "radicals_formed": "S[CH]N=CCCl + hydrogen atom ([H])", "enthalpy_of_homolysis_kj_per_mol": 340.0}
{"bond": "C-Cl", "radicals_formed": "[CH2]C=NCS + chlorine atom ([Cl])", "enthalpy_of_homolysis_kj_per_mol": 298.9}
{"bond": "C-N", "radicals_formed": "[CH2]S + [N]=CCCl", "enthalpy_of_homolysis_kj_per_mol": 291.7}
{"bond": "C-S", "radicals_formed": "sulfanyl radical ([SH]) + [CH2]N=CCCl", "enthalpy_of_homolysis_kj_per_mol": 259.0}

COP(C)(=O)OCc1ccc(F)cc1:

{"bond": "C-F", "radicals_formed": "COP(C)(=O)OCc1cc[c]cc1 + fluorine atom ([F])", "enthalpy_of_homolysis_kj_per_mol": 529.6}
{"bond": "C-H", "radicals_formed": "COP(C)(=O)OCc1c[c]c(F)cc1 + hydrogen atom ([H])", "enthalpy_of_homolysis_kj_per_mol": 482.1}
{"bond": "C-H", "radicals_formed": "COP(C)(=O)OCc1[c]cc(F)cc1 + hydrogen atom ([H])", "enthalpy_of_homolysis_kj_per_mol": 473.7}
{"bond": "O-P", "radicals_formed": "CO[P](C)=O + [O]Cc1ccc(F)cc1", "enthalpy_of_homolysis_kj_per_mol": 469.3}
{"bond": "O-P", "radicals_formed": "methoxy radical (C[O]) + C[P](=O)OCc1ccc(F)cc1", "enthalpy_of_homolysis_kj_per_mol": 465.3}
{"bond": "C-C", "radicals_formed": "[CH2]OP(C)(=O)OC + Fc1cc[c]cc1", "enthalpy_of_homolysis_kj_per_mol": 435.8}
{"bond": "C-H", "radicals_formed": "[CH2]P(=O)(OC)OCc1ccc(F)cc1 + hydrogen atom ([H])", "enthalpy_of_homolysis_kj_per_mol": 434.5}
{"bond": "C-H", "radicals_formed": "[CH2]OP(C)(=O)OCc1ccc(F)cc1 + hydrogen atom ([H])", "enthalpy_of_homolysis_kj_per_mol": 418.4}
{"bond": "C-P", "radicals_formed": "CO[P](=O)OCc1ccc(F)cc1 + methyl radical ([CH3])", "enthalpy_of_homolysis_kj_per_mol": 397.8}
{"bond": "C-O", "radicals_formed": "methyl radical ([CH3]) + CP([O])(=O)OCc1ccc(F)cc1", "enthalpy_of_homolysis_kj_per_mol": 382.4}
{"bond": "C-H", "radicals_formed": "COP(C)(=O)O[CH]c1ccc(F)cc1 + hydrogen atom ([H])", "enthalpy_of_homolysis_kj_per_mol": 365.4}
{"bond": "C-O", "radicals_formed": "COP(C)([O])=O + [CH2]c1ccc(F)cc1", "enthalpy_of_homolysis_kj_per_mol": 338.7}

O=C(CNC(C=NO)c1ccccc1NO)c1nnno1:

{"bond": "C-H", "radicals_formed": "O=C(CNC(C=NO)c1ccc[c]c1NO)c1nnno1 + hydrogen atom ([H])", "enthalpy_of_homolysis_kj_per_mol": 477.8}
{"bond": "C-H", "radicals_formed": "O=C(CNC(C=NO)c1c[c]ccc1NO)c1nnno1 + hydrogen atom ([H])", "enthalpy_of_homolysis_kj_per_mol": 476.6}
{"bond": "C-H", "radicals_formed": "O=C(CNC(C=NO)c1cc[c]cc1NO)c1nnno1 + hydrogen atom ([H])", "enthalpy_of_homolysis_kj_per_mol": 471.5}
{"bond": "C-H", "radicals_formed": "O=C(CNC(C=NO)c1[c]cccc1NO)c1nnno1 + hydrogen atom ([H])", "enthalpy_of_homolysis_kj_per_mol": 471.2}
{"bond": "C-H", "radicals_formed": "O=C(CNC([C]=NO)c1ccccc1NO)c1nnno1 + hydrogen atom ([H])", "enthalpy_of_homolysis_kj_per_mol": 443.0}
{"bond": "N-H", "radicals_formed": "O=C(C[N]C(C=NO)c1ccccc1NO)c1nnno1 + hydrogen atom ([H])", "enthalpy_of_homolysis_kj_per_mol": 418.7}
{"bond": "C-N", "radicals_formed": "O=C(CNC(C=NO)c1[c]cccc1)c1nnno1 + [NH]O", "enthalpy_of_homolysis_kj_per_mol": 363.9}
{"bond": "C-C", "radicals_formed": "O=C(CN[CH]c1ccccc1NO)c1nnno1 + [CH]=NO", "enthalpy_of_homolysis_kj_per_mol": 359.7}
{"bond": "O-H", "radicals_formed": "[O]N=CC(NCC(=O)c1nnno1)c1ccccc1NO + hydrogen atom ([H])", "enthalpy_of_homolysis_kj_per_mol": 354.9}
{"bond": "C-C", "radicals_formed": "O=[C]c1nnno1 + [CH2]NC(C=NO)c1ccccc1NO", "enthalpy_of_homolysis_kj_per_mol": 352.5}
{"bond": "C-C", "radicals_formed": "O=C(CN[CH]C=NO)c1nnno1 + ONc1[c]cccc1", "enthalpy_of_homolysis_kj_per_mol": 350.8}
{"bond": "N-H", "radicals_formed": "O=C(CNC(C=NO)c1ccccc1[N]O)c1nnno1 + hydrogen atom ([H])", "enthalpy_of_homolysis_kj_per_mol": 329.3}
{"bond": "C-N", "radicals_formed": "[CH2]C(=O)c1nnno1 + [NH]C(C=NO)c1ccccc1NO", "enthalpy_of_homolysis_kj_per_mol": 325.8}
{"bond": "C-H", "radicals_formed": "O=C(CN[C](C=NO)c1ccccc1NO)c1nnno1 + hydrogen atom ([H])", "enthalpy_of_homolysis_kj_per_mol": 307.8}
{"bond": "O-H", "radicals_formed": "[O]Nc1ccccc1C(C=NO)NCC(=O)c1nnno1 + hydrogen atom ([H])", "enthalpy_of_homolysis_kj_per_mol": 304.6}
{"bond": "C-H", "radicals_formed": "O=C([CH]NC(C=NO)c1ccccc1NO)c1nnno1 + hydrogen atom ([H])", "enthalpy_of_homolysis_kj_per_mol": 299.3}
{"bond": "C-N", "radicals_formed": "[NH]CC(=O)c1nnno1 + ON=C[CH]c1ccccc1NO", "enthalpy_of_homolysis_kj_per_mol": 278.7}
{"bond": "N-O", "radicals_formed": "[N]=CC(NCC(=O)c1nnno1)c1ccccc1NO + hydroxyl radical ([OH])", "enthalpy_of_homolysis_kj_per_mol": 259.9}
{"bond": "N-O", "radicals_formed": "[NH]c1ccccc1C(C=NO)NCC(=O)c1nnno1 + hydroxyl radical ([OH])", "enthalpy_of_homolysis_kj_per_mol": 222.7}

NC(=O)COC(=O)C(O)C(N)=O:

{"bond": "N-H", "radicals_formed": "[NH]C(=O)COC(=O)C(O)C(N)=O + hydrogen atom ([H])", "enthalpy_of_homolysis_kj_per_mol": 493.0}
{"bond": "N-H", "radicals_formed": "[NH]C(=O)C(O)C(=O)OCC(N)=O + hydrogen atom ([H])", "enthalpy_of_homolysis_kj_per_mol": 490.5}
{"bond": "O-H", "radicals_formed": "NC(=O)COC(=O)C([O])C(N)=O + hydrogen atom ([H])", "enthalpy_of_homolysis_kj_per_mol": 464.2}
{"bond": "C-N", "radicals_formed": "NC(=O)COC(=O)C(O)[C]=O + amino radical ([NH2])", "enthalpy_of_homolysis_kj_per_mol": 442.9}
{"bond": "C-N", "radicals_formed": "amino radical ([NH2]) + NC(=O)C(O)C(=O)OC[C]=O", "enthalpy_of_homolysis_kj_per_mol": 435.4}
{"bond": "C-O", "radicals_formed": "NC(=O)C[O] + NC(=O)C(O)[C]=O", "enthalpy_of_homolysis_kj_per_mol": 428.1}
{"bond": "C-H", "radicals_formed": "NC(=O)[CH]OC(=O)C(O)C(N)=O + hydrogen atom ([H])", "enthalpy_of_homolysis_kj_per_mol": 403.8}
{"bond": "C-O", "radicals_formed": "NC(=O)[CH]C(=O)OCC(N)=O + hydroxyl radical ([OH])", "enthalpy_of_homolysis_kj_per_mol": 384.6}
{"bond": "C-C", "radicals_formed": "N[C]=O + [CH2]OC(=O)C(O)C(N)=O", "enthalpy_of_homolysis_kj_per_mol": 381.0}
{"bond": "C-O", "radicals_formed": "[CH2]C(N)=O + NC(=O)C(O)C([O])=O", "enthalpy_of_homolysis_kj_per_mol": 379.5}
{"bond": "C-H", "radicals_formed": "NC(=O)COC(=O)[C](O)C(N)=O + hydrogen atom ([H])", "enthalpy_of_homolysis_kj_per_mol": 353.3}
{"bond": "C-C", "radicals_formed": "NC(=O)CO[C]=O + NC(=O)[CH]O", "enthalpy_of_homolysis_kj_per_mol": 345.5}
{"bond": "C-C", "radicals_formed": "NC(=O)COC(=O)[CH]O + N[C]=O", "enthalpy_of_homolysis_kj_per_mol": 320.8}